# Calculated conformers (gas phase, atoms numbered as in the SMILES, hydrogens last, machine-learned potential, ±0.1 kcal/mol)

## OC/C=C/c1cccs1

{"conformer": "1", "shape": "H10-O1-C2-C3 55°; O1-C2-C3-C4 -121°; C3-C4-C5-C6 178°", "delta_e_kcal_per_mol": 0.00}
{"conformer": "2", "shape": "H10-O1-C2-C3 -179°; O1-C2-C3-C4 0°; C3-C4-C5-C6 180°", "delta_e_kcal_per_mol": 0.80}
{"conformer": "3", "shape": "H10-O1-C2-C3 -56°; O1-C2-C3-C4 121°; C3-C4-C5-C6 1°", "delta_e_kcal_per_mol": 1.07}
{"conformer": "4", "shape": "H10-O1-C2-C3 -170°; O1-C2-C3-C4 -123°; C3-C4-C5-C6 -175°", "delta_e_kcal_per_mol": 1.31}
{"conformer": "5", "shape": "H10-O1-C2-C3 -60°; O1-C2-C3-C4 -111°; C3-C4-C5-C6 -178°", "delta_e_kcal_per_mol": 1.43}

## O=[N+]([O-])CC[C@H](Cl)c1cccs1

{"conformer": "1", "shape": "O1-N2-C4-C5 -102°; N2-C4-C5-C6 66°; C4-C5-C6-Cl7 -176°; C5-C6-C8-C9 -114°", "delta_e_kcal_per_mol": 0.00}
{"conformer": "2", "shape": "O1-N2-C4-C5 -80°; N2-C4-C5-C6 -68°; C4-C5-C6-Cl7 -63°; C5-C6-C8-C9 -125°", "delta_e_kcal_per_mol": 0.49}
{"conformer": "3", "shape": "O1-N2-C4-C5 -94°; N2-C4-C5-C6 69°; C4-C5-C6-Cl7 -174°; C5-C6-C8-C9 59°", "delta_e_kcal_per_mol": 1.24}
{"conformer": "4", "shape": "O1-N2-C4-C5 90°; N2-C4-C5-C6 176°; C4-C5-C6-Cl7 -177°; C5-C6-C8-C9 -124°", "delta_e_kcal_per_mol": 1.28}
{"conformer": "5", "shape": "O1-N2-C4-C5 88°; N2-C4-C5-C6 -173°; C4-C5-C6-Cl7 -59°; C5-C6-C8-C9 -124°", "delta_e_kcal_per_mol": 1.28}

## CCO[C@H]1C[C@H](C#N)[C@H](O[C@H](N)c2nc(O)nc(NC)n2)C1

{"conformer": "1", "shape": "C1-C2-O3-C4 -179°; C2-O3-C4-C5 168°; C6-C9-O10-C11 99°; C9-O10-C11-N12 -146°; O10-C11-N12-H34 -64°", "delta_e_kcal_per_mol": 0.00}
{"conformer": "2", "shape": "C1-C2-O3-C4 84°; C2-O3-C4-C5 83°; C6-C9-O10-C11 97°; C9-O10-C11-N12 -147°; O10-C11-N12-H34 60°", "delta_e_kcal_per_mol": 1.42}
{"conformer": "3", "shape": "C1-C2-O3-C4 -179°; C2-O3-C4-C5 81°; C6-C9-O10-C11 95°; C9-O10-C11-N12 -56°; O10-C11-N12-H34 163°", "delta_e_kcal_per_mol": 1.93}
{"conformer": "4", "shape": "C1-C2-O3-C4 178°; C2-O3-C4-C5 80°; C6-C9-O10-C11 166°; C9-O10-C11-N12 -69°; O10-C11-N12-H34 159°", "delta_e_kcal_per_mol": 2.86}
{"conformer": "5", "shape": "C1-C2-O3-C4 -82°; C2-O3-C4-C5 168°; C6-C9-O10-C11 -102°; C9-O10-C11-N12 -159°; O10-C11-N12-H34 51°", "delta_e_kcal_per_mol": 4.19}